# Calculated reaction energies (isolated molecules, 298.15 K, machine-learned potential, ±0.5 kcal/mol)

reaction	type	reaction enthalpy (kcal/mol)
C1CC2=C1COC2 + Cl = ClC12CCC1COC2	reverse of the loss of hydrogen chloride	-34.8
C1=C2COCC2C1 + Cl = ClC12CCC1COC2	reverse of the loss of hydrogen chloride	-34.3
ClC1CC2(Cl)COCC12 + Cl = ClC12CCC1COC2 + ClCl	reverse of the chlorination of a saturated carbon	30.3
CCC1(Cl)CCOC1 = ClC12CCC1COC2 + [H][H]	reverse of the opening of the four-membered ring with hydrogen	31.7
ClC12CCC1(Cl)COC2 + Cl = ClC12CCC1COC2 + ClCl	reverse of the chlorination of a saturated carbon	30.4
CC1COCC1(C)Cl = ClC12CCC1COC2 + [H][H]	reverse of the opening of the four-membered ring with hydrogen	33.6
OC12CCC1COC2 + Cl = ClC12CCC1COC2 + O	reverse of the exchange of chlorine for hydroxyl	-4.7